# Deprotonation enthalpies of CS(=O)(=O)OCCS, calculated (isolated molecules, 298.15 K, ±1.9 kJ/mol)

| ion formed | atom | deprotonation enthalpy (kJ/mol) |
| --- | --- | --- |
| CS(=O)(=O)OCC[S-] | S | 1436 |
| [CH2-]S(=O)(=O)OCCS | C | 1499 |